## Computed conformers of CC[C@H]1CCC[C@@H](CC(C)=O)C1 (gas phase, atoms numbered as in the SMILES, hydrogens last, ±0.004 eV)

conformer: shape | ΔE (eV)
1: C1-C2-C3-C4 173°; C6-C7-C8-C9 -167°; C7-C8-C9-C10 -168°; C2 on C3 equatorial; C8 on C7 equatorial | 0.000
2: C1-C2-C3-C4 63°; C6-C7-C8-C9 -168°; C7-C8-C9-C10 -168°; C2 on C3 equatorial; C8 on C7 equatorial | 0.000
3: C1-C2-C3-C4 173°; C6-C7-C8-C9 -57°; C7-C8-C9-C10 -61°; C2 on C3 equatorial; C8 on C7 equatorial | 0.029
4: C1-C2-C3-C4 -63°; C6-C7-C8-C9 -168°; C7-C8-C9-C10 -168°; C2 on C3 equatorial; C8 on C7 equatorial | 0.037
5: C1-C2-C3-C4 -63°; C6-C7-C8-C9 -70°; C7-C8-C9-C10 168°; C2 on C3 equatorial; C8 on C7 equatorial | 0.038